Calculated positions (Å) and forces (eV/Å, ±0.009), distorted molecules. Atoms in the order of the SMILES, hydrogens last

Nc1ccc(-c2cccc(CCl)c2)cc1

Energy above the relaxed shape: 11.226 eV

N1: at (-3.641, 2.959, -1.237); force (-4.968, 1.521, -0.687)
C2: at (-2.585, 2.309, -1.002); force (0.705, -3.160, 9.868)
C3: at (-2.579, 1.860, 0.539); force (18.311, -3.733, -14.634)
C4: at (-1.353, 0.925, 0.650); force (-3.683, 4.724, -7.019)
C5: at (-0.252, 0.538, -0.272); force (-13.850, 10.372, -5.543)
C6: at (0.700, -0.168, 0.033); force (11.641, -13.425, 4.129)
C7: at (1.997, -0.240, -0.616); force (-3.525, 7.055, -2.528)
C8: at (3.150, -0.871, -0.275); force (0.759, 1.391, -1.694)
C9: at (2.920, -1.842, 0.648); force (0.059, -4.858, 0.148)
C10: at (1.594, -2.260, 1.055); force (-0.786, 2.047, 0.123)
C11: at (1.385, -3.387, 1.988); force (13.242, 0.949, -3.020)
Cl12: at (1.612, -2.904, 3.598); force (1.046, 1.012, 2.931)
C13: at (0.456, -1.454, 0.848); force (8.105, 3.664, -4.131)
C14: at (-0.555, 0.999, -1.601); force (-0.677, 2.789, -0.993)
C15: at (-1.685, 1.970, -1.859); force (4.777, -3.234, -1.657)
H16: at (-3.671, 3.613, -1.904); force (0.149, 2.415, -3.753)
H17: at (-4.097, 3.372, -0.500); force (-1.118, 0.441, 2.176)
H18: at (-3.278, 1.874, 1.042); force (-11.950, 0.449, 9.183)
H19: at (-1.200, 0.660, 1.517); force (1.433, -3.038, 8.843)
H20: at (1.914, 0.774, -1.436); force (1.223, -3.073, 2.150)
H21: at (4.094, -0.511, -0.860); force (-1.584, -1.372, 1.590)
H22: at (3.627, -2.724, 0.672); force (-0.234, 1.367, 0.733)
H23: at (0.566, -3.723, 2.109); force (-10.823, -4.716, -0.272)
H24: at (2.250, -4.273, 1.729); force (-2.583, 2.165, 0.737)
H25: at (-0.367, -1.488, 1.329); force (-5.743, -1.033, 3.077)
H26: at (0.103, 0.887, -2.527); force (-0.808, -0.382, 1.640)
H27: at (-1.973, 2.406, -2.787); force (0.881, -0.338, -1.398)

NC[C@H](CC=O)CC(F)(F)F

Energy above the relaxed shape: 2.135 eV

N1: at (2.037, 0.061, -0.019); force (0.820, 3.132, 0.577)
C2: at (0.903, -0.492, 0.574); force (1.036, -9.640, -4.068)
C3: at (-0.411, -0.262, -0.035); force (-1.120, 2.159, 0.311)
C4: at (-0.504, -0.355, -1.552); force (0.367, -0.097, 0.101)
C5: at (-0.669, -1.752, -2.079); force (0.042, -0.057, 0.040)
O6: at (-0.785, -2.738, -1.394); force (-0.062, 0.007, -0.008)
C7: at (-0.677, 1.187, 0.374); force (-1.232, 0.598, -0.368)
C8: at (-0.654, 1.448, 1.855); force (-0.109, 0.034, 0.019)
F9: at (-1.152, 2.659, 2.139); force (0.019, -0.028, -0.012)
F10: at (-1.373, 0.555, 2.543); force (-0.006, 0.000, -0.001)
F11: at (0.591, 1.420, 2.363); force (0.040, 0.148, 0.090)
H12: at (2.210, 0.807, 0.642); force (1.061, 0.784, -0.522)
H13: at (2.893, -0.471, -0.077); force (-0.508, -0.439, 0.256)
H14: at (1.075, -1.787, 0.033); force (-0.564, 2.714, 1.508)
H15: at (0.923, -0.901, 1.536); force (-0.056, 0.533, 1.900)
H16: at (-1.185, -0.896, 0.401); force (0.310, -0.076, 0.128)
H17: at (0.391, 0.078, -2.009); force (-0.019, -0.019, -0.016)
H18: at (-1.350, 0.222, -1.942); force (0.007, 0.015, 0.092)
H19: at (-0.693, -1.836, -3.180); force (0.011, 0.012, -0.030)
H20: at (-1.665, 1.490, 0.029); force (-0.059, 0.239, 0.043)
H21: at (0.053, 1.858, -0.080); force (0.020, -0.019, -0.039)

COCCOC(=O)OCCCl

Energy above the relaxed shape: 5.467 eV

C1: at (-3.694, 0.682, 1.068); force (-9.628, 0.020, 4.414)
O2: at (-2.444, 0.424, 1.146); force (3.534, -1.101, 0.579)
C3: at (-1.654, 1.590, 1.312); force (1.965, -4.513, -11.073)
C4: at (-0.226, 1.025, 1.154); force (-3.458, 3.868, -5.389)
O5: at (0.055, 0.639, -0.324); force (-3.109, 1.152, 4.673)
C6: at (1.219, 0.121, -0.325); force (-5.505, -0.787, -11.210)
O7: at (2.083, 0.073, 0.349); force (8.129, -0.470, 8.421)
O8: at (1.330, -0.307, -1.697); force (-0.080, -1.092, 1.842)
C9: at (2.518, -1.075, -1.927); force (2.021, 5.146, -0.711)
C10: at (2.538, -2.459, -1.524); force (-0.224, -1.760, 3.326)
Cl11: at (4.091, -3.232, -2.014); force (-0.527, 0.132, -0.367)
H12: at (-4.171, 1.267, 2.049); force (1.502, -0.949, -1.360)
H13: at (-4.551, -0.240, 1.221); force (3.058, 1.729, -0.993)
H14: at (-4.163, 1.354, 0.380); force (0.701, 0.233, -1.683)
H15: at (-1.892, 2.180, 0.318); force (0.546, -0.220, 2.274)
H16: at (-1.745, 2.055, 2.120); force (-1.260, 3.880, 6.857)
H17: at (0.425, 1.759, 1.375); force (2.393, 2.670, 0.380)
H18: at (-0.122, 0.382, 1.862); force (0.881, -5.307, 3.368)
H19: at (2.505, -1.022, -3.001); force (1.008, 0.252, -0.557)
H20: at (3.473, -0.347, -1.339); force (-2.480, -2.633, -2.202)
H21: at (1.614, -3.080, -1.898); force (1.928, 1.152, 1.085)
H22: at (2.752, -2.315, -0.382); force (-1.396, -1.401, -1.674)

CCC/C=C/COS(C)(=O)=O

Energy above the relaxed shape: 0.373 eV

C1: at (-2.095, 0.269, 2.338); force (0.080, -1.653, -0.230)
C2: at (-2.491, -1.189, 1.943); force (-2.427, 1.685, 2.091)
C3: at (-2.384, -1.499, 0.515); force (0.327, 1.337, -1.617)
C4: at (-0.978, -1.446, 0.052); force (0.719, 1.612, -2.257)
C5: at (-0.516, -0.615, -0.937); force (-0.893, -1.310, 1.600)
C6: at (0.892, -0.607, -1.371); force (0.160, -0.276, -0.981)
O7: at (1.413, 0.696, -1.066); force (1.333, 0.505, -0.303)
S8: at (2.933, 0.919, -1.598); force (-0.286, 0.519, 1.633)
C9: at (3.077, 2.597, -1.047); force (0.502, -0.202, 1.003)
O10: at (2.957, 0.895, -3.006); force (-0.153, -0.169, -1.156)
O11: at (3.850, 0.082, -0.879); force (-0.667, 0.324, -0.166)
H12: at (-2.161, 0.427, 3.411); force (-0.210, 0.020, -0.011)
H13: at (-2.696, 0.972, 1.795); force (-0.250, 0.442, -0.137)
H14: at (-1.064, 0.375, 2.058); force (0.511, 0.456, -0.153)
H15: at (-1.938, -1.865, 2.528); force (1.032, -0.945, 0.695)
H16: at (-3.550, -1.368, 2.292); force (0.846, 0.240, -0.436)
H17: at (-2.787, -2.455, 0.314); force (-0.494, -1.165, -0.228)
H18: at (-2.952, -0.768, -0.099); force (0.102, -0.368, 0.362)
H19: at (-0.252, -2.094, 0.477); force (0.437, -0.616, 0.572)
H20: at (-1.191, 0.075, -1.424); force (-0.031, 0.069, -0.054)
H21: at (1.522, -1.338, -0.880); force (-0.115, -0.309, 0.273)
H22: at (0.983, -0.768, -2.464); force (-0.100, 0.124, 0.473)
H23: at (4.085, 2.930, -1.316); force (-0.194, -0.220, 0.127)
H24: at (2.937, 2.629, 0.056); force (0.158, -0.079, -0.850)
H25: at (2.362, 3.233, -1.535); force (-0.386, -0.021, -0.252)